Computed isomers (isolated molecules, 298.15 K, ±0.8 kJ/mol):

C7H14OS

{"isomer": "C[C@H]1CC[C@@H]([S@](C)=O)C1", "relative_enthalpy_kj_per_mol": 0}
{"isomer": "C[C@H]1CC[C@H]([S@](C)=O)C1", "relative_enthalpy_kj_per_mol": 0}
{"isomer": "C[C@H]1CC[C@H]([S@@](C)=O)C1", "relative_enthalpy_kj_per_mol": 2}
{"isomer": "C[C@H]1CC[C@@H]([S@@](C)=O)C1", "relative_enthalpy_kj_per_mol": 2}

C7H12O2S

{"isomer": "C[S@](=O)[C@@H]1C[C@H]1/C=C\\CO", "relative_enthalpy_kj_per_mol": 0}
{"isomer": "C[S@](=O)[C@H]1C[C@@H]1/C=C/CO", "relative_enthalpy_kj_per_mol": 4}
{"isomer": "C[S@](=O)[C@H]1C[C@@H]1/C=C\\CO", "relative_enthalpy_kj_per_mol": 6}
{"isomer": "C[S@](=O)[C@H]1C[C@H]1/C=C/CO", "relative_enthalpy_kj_per_mol": 6}